**Proton affinities, computed (gas phase, 298.15 K, ±0.02 eV)**

OCCC1CCCO1:

{"ion_formed": "OCCC1CCC[OH+]1", "atom": "O", "proton_affinity_ev": 9.304}

C#CC(C=C)N=C=O:

{"ion_formed": "C#CC(C=C)[NH+]=C=O", "atom": "N", "proton_affinity_ev": 8.167}
{"ion_formed": "C#CC(C=C)N=C=[OH+]", "atom": "O", "proton_affinity_ev": 7.492}